Bond lengths and angles of CS(=O)(=O)c1cccc(OCC#N)c1 (calculated, gas phase, atoms numbered as in the SMILES, hydrogens last)

bond,length (Å)
C1-S2,1.766
S2=O3,1.432
S2=O4,1.434
S2-C5,1.768
C5:C6,1.384
C6:C7,1.394
C7:C8,1.384
C8:C9,1.396
C9-O10,1.369
O10-C11,1.407
C11-C12,1.474
C12#N13,1.156
C9:C14,1.387
C14:C5,1.395

angle,value (degrees)
C1-S2-O3,108.0
C1-S2-O4,107.7
C1-S2-C5,103.0
O3-S2-O4,120.8
O3-S2-C5,108.1
O4-S2-C5,107.8
S2-C5-C6,119.7
S2-C5-C14,117.9
C6-C5-C14,122.4
C5-C6-C7,118.3
C6-C7-C8,120.5
C7-C8-C9,120.1
C8-C9-O10,115.2
C8-C9-C14,120.5